# Conformers of CCc1c(N(C)c2noc(C)n2)ccc(SC)c1/C=N/OC(C)=O, computed (isolated molecules, atoms numbered as in the SMILES, hydrogens last, ±0.4 kJ/mol)

conformer	shape	ΔE (kJ/mol)
1	C1-C2-C3-C4 98°; C3-C4-N5-C6 86°; C4-N5-C7-N8 -153°; C14-C15-S16-C17 -12°; C15-C18-C19-N20 137°	0.00
2	C1-C2-C3-C4 92°; C3-C4-N5-C6 87°; C4-N5-C7-N8 -151°; C14-C15-S16-C17 111°; C15-C18-C19-N20 132°	0.33
3	C1-C2-C3-C4 -87°; C3-C4-N5-C6 -96°; C4-N5-C7-N8 -12°; C14-C15-S16-C17 112°; C15-C18-C19-N20 146°	0.67
4	C1-C2-C3-C4 101°; C3-C4-N5-C6 -134°; C4-N5-C7-N8 -10°; C14-C15-S16-C17 110°; C15-C18-C19-N20 131°	4.83